**Acidities (computed, gas phase, 298.15 K, ±0.019 eV)**

CP(C)C=CCO

ion formed,atom,deprotonation enthalpy (eV)
CP(C)C=CC[O-],O,15.907

CS(=O)(=O)C=CCC#N

ion formed,atom,deprotonation enthalpy (eV)
CS(=O)(=O)C=C[CH-]C#N,C,14.283
[CH2-]S(=O)(=O)C=CCC#N,C,15.466

CS(=O)(=O)C=CCl

ion formed,atom,deprotonation enthalpy (eV)
[CH2-]S(=O)(=O)C=CCl,C,15.505

CS(=O)(=O)C=CF

ion formed,atom,deprotonation enthalpy (eV)
[CH2-]S(=O)(=O)C=CF,C,15.616